Computed reaction thermochemistry (gas phase, 298.15 K, ±1.7 to 4 kJ/mol)

{"reaction": "COC(Oc1ccc(NO)nn1)c1cnns1 + chlorine (ClCl) → ONc1ccc(OC(OCCl)c2cnns2)nn1 + hydrogen chloride (Cl)", "type": "chlorination of a saturated carbon", "delta_h_kj_per_mol": -127}
{"reaction": "O=C1CC1 + water (O) → OC1(O)CC1", "type": "hydration of the carbonyl group", "delta_h_kj_per_mol": -71}
{"reaction": "OC(CF)CCl + methane (C) → CC(O)CF + chloromethane (CCl)", "type": "exchange of groups with methane", "delta_h_kj_per_mol": 13}
{"reaction": "CC(=O)COC(=O)OCc1ccc(C)cc1 + hydrogen ([H][H]) → Cc1ccc(COC(=O)OCC(C)O)cc1", "type": "hydrogenation of the C=O bond", "delta_h_kj_per_mol": -64}